A distorted molecule: calculated forces (eV/Å, ±0.009) and positions (Å); atoms in the order of the SMILES, hydrogens last

# CC(=O)/C=C(/O)CO

Energy above the relaxed shape: 0.211 eV

Forces:
C1 -0.957 -0.504 -1.077
C2 0.191 1.030 -0.087
O3 -0.199 -0.084 0.245
C4 -1.224 -0.427 1.959
C5 1.624 -0.093 -1.309
O6 0.264 -1.979 -0.160
C7 -0.823 0.557 -0.631
O8 0.161 0.644 1.106
H9 0.173 0.421 -0.041
H10 0.039 -0.062 0.080
H11 0.702 0.031 0.925
H12 0.339 0.640 -0.924
H13 -0.447 0.642 0.556
H14 0.778 -0.191 0.041
H15 -0.348 -0.646 -0.241
H16 -0.273 0.022 -0.440

Positions:
C1 -1.008 1.841 1.861
C2 -0.431 1.120 0.661
O3 -0.136 1.732 -0.367
C4 -0.200 -0.285 0.813
C5 0.263 -1.040 -0.169
O6 0.456 -2.320 0.020
C7 0.784 -0.539 -1.499
O8 1.280 -1.657 -2.282
H9 -1.205 2.869 1.621
H10 -1.961 1.376 2.122
H11 -0.359 1.727 2.687
H12 -0.502 -0.810 1.754
H13 0.878 -2.717 -0.782
H14 -0.085 -0.051 -1.992
H15 1.552 0.243 -1.338
H16 0.805 -1.678 -3.101